Bond strengths, computed (gas phase, 298.15 K, ±1.9 kJ/mol)

FC(F)(F)c1cccnn1:

{"bond": "C-F", "radicals_formed": "[F] + F[C](F)c1cccnn1", "bond_dissociation_enthalpy_kj_per_mol": 497.2}
{"bond": "C-H", "radicals_formed": "FC(F)(F)c1[c]ccnn1 + [H]", "bond_dissociation_enthalpy_kj_per_mol": 472.0}
{"bond": "C-H", "radicals_formed": "FC(F)(F)c1c[c]cnn1 + [H]", "bond_dissociation_enthalpy_kj_per_mol": 469.8}
{"bond": "C-H", "radicals_formed": "FC(F)(F)c1cc[c]nn1 + [H]", "bond_dissociation_enthalpy_kj_per_mol": 460.0}
{"bond": "C-C", "radicals_formed": "F[C](F)F + [c]1cccnn1", "bond_dissociation_enthalpy_kj_per_mol": 434.3}

Fc1ccc(Br)nn1:

{"bond": "C-F", "radicals_formed": "[F] + Brc1cc[c]nn1", "bond_dissociation_enthalpy_kj_per_mol": 523.8}
{"bond": "C-H", "radicals_formed": "Fc1[c]cc(Br)nn1 + [H]", "bond_dissociation_enthalpy_kj_per_mol": 475.0}
{"bond": "C-H", "radicals_formed": "Fc1c[c]c(Br)nn1 + [H]", "bond_dissociation_enthalpy_kj_per_mol": 474.0}
{"bond": "C-Br", "radicals_formed": "Fc1cc[c]nn1 + [Br]", "bond_dissociation_enthalpy_kj_per_mol": 325.3}

Fc1ccc(Cl)nn1:

{"bond": "C-F", "radicals_formed": "[F] + Clc1cc[c]nn1", "bond_dissociation_enthalpy_kj_per_mol": 524.2}
{"bond": "C-H", "radicals_formed": "Fc1[c]cc(Cl)nn1 + [H]", "bond_dissociation_enthalpy_kj_per_mol": 475.5}
{"bond": "C-H", "radicals_formed": "Fc1c[c]c(Cl)nn1 + [H]", "bond_dissociation_enthalpy_kj_per_mol": 474.8}
{"bond": "C-Cl", "radicals_formed": "Fc1cc[c]nn1 + [Cl]", "bond_dissociation_enthalpy_kj_per_mol": 389.0}

Fc1ccc(S)nn1:

{"bond": "C-F", "radicals_formed": "[F] + Sc1cc[c]nn1", "bond_dissociation_enthalpy_kj_per_mol": 523.7}
{"bond": "C-H", "radicals_formed": "Fc1[c]cc(S)nn1 + [H]", "bond_dissociation_enthalpy_kj_per_mol": 474.7}
{"bond": "C-H", "radicals_formed": "Fc1c[c]c(S)nn1 + [H]", "bond_dissociation_enthalpy_kj_per_mol": 469.8}
{"bond": "S-H", "radicals_formed": "Fc1ccc([S])nn1 + [H]", "bond_dissociation_enthalpy_kj_per_mol": 363.3}
{"bond": "C-S", "radicals_formed": "Fc1cc[c]nn1 + [SH]", "bond_dissociation_enthalpy_kj_per_mol": 361.8}